# Bonds broken and formed (computed, gas phase, 298.15 K, bond dissociation enthalpies in kcal/mol, machine-learned potential, ±0.5 kcal/mol)

CC(=O)Oc1cc(S)on1 + hydrogen fluoride (F) → CC(=O)F + Oc1cc(S)on1; broken C-O in CC(=O)Oc1cc(S)on1 77.9, F-H in hydrogen fluoride (F) 136.3; formed C-F in CC(=O)F 121.7, O-H in Oc1cc(S)on1 92.7; ΔH 214.2 - 214.4 = -0.2 kcal/mol